**Computed bonds broken and formed (isolated molecules, 298.15 K, bond dissociation enthalpies in kJ/mol, from a machine-learned potential, ±2 kJ/mol)**

CCC=CCC(C)C + methane, C -> CC=CCC + isobutane, CC(C)C; broken C-C in CCC=CCC(C)C 424.7, C-H in methane, C 438.0; formed C-C in CC=CCC 425.7, C-H in isobutane, CC(C)C 425.8; ΔH 862.7 - 851.5 = 11.2 kJ/mol

CN(C)c1cc(CO)ccc1CN + chloromethane, CCl -> methane, C + CN(CCl)c1cc(CO)ccc1CN; broken H-C in CN(C)c1cc(CO)ccc1CN 385.4, C-Cl in chloromethane, CCl 349.7; formed H-C in methane, C 438.0, C-Cl in CN(CCl)c1cc(CO)ccc1CN 336.7; ΔH 735.1 - 774.7 = -39.6 kJ/mol